Electron affinities of radicals (computed, gas phase, 298.15 K, from a machine-learned potential, ±2 kJ/mol)

{"radical": "[CH2]C(=O)c1c(O)cccc1C(=O)O", "anion": "[CH2-]C(=O)c1c(O)cccc1C(=O)O", "electron_affinity_kj_per_mol": 295}
{"radical": "CC(=O)c1c([O])cccc1C(=O)O", "anion": "CC(=O)c1c([O-])cccc1C(=O)O", "electron_affinity_kj_per_mol": 321}
{"radical": "CC(=O)c1c(O)cccc1C([O])=O", "anion": "CC(=O)c1c(O)cccc1C(=O)[O-]", "electron_affinity_kj_per_mol": 393}
{"radical": "CS[CH]C(=O)N(C)CCO", "anion": "CS[CH-]C(=O)N(C)CCO", "electron_affinity_kj_per_mol": 199}
{"radical": "CSCC(=O)N(C)CC[O]", "anion": "CSCC(=O)N(C)CC[O-]", "electron_affinity_kj_per_mol": 240}
{"radical": "[CH2]C(=O)Nc1cc(C#N)[nH]n1", "anion": "[CH2-]C(=O)Nc1cc(C#N)[nH]n1", "electron_affinity_kj_per_mol": 209}
{"radical": "CC(=O)[N]c1cc(C#N)[nH]n1", "anion": "CC(=O)[N-]c1cc(C#N)[nH]n1", "electron_affinity_kj_per_mol": 305}
{"radical": "CC(=O)NC1=N[N]C(C#N)=C1", "anion": "CC(=O)Nc1cc(C#N)[n-]n1", "electron_affinity_kj_per_mol": 347}
{"radical": "CC[CH]C(=O)N(C)CSC", "anion": "CC[CH-]C(=O)N(C)CSC", "electron_affinity_kj_per_mol": 165}